Calculated heats of reaction (gas phase, 298.15 K, machine-learned potential, ±0.8 kcal/mol)

| reaction | heat of reaction (kcal/mol) | Gibbs energy of reaction (kcal/mol) | log10 K |
| --- | --- | --- | --- |
| NC(CCCl)Cc1ccccc1 + chlorine, ClCl -> NC(CCCl)C(Cl)c1ccccc1 + hydrogen chloride, Cl | -29.4 | -28.4 | 20.8 |
| NC(CCCl)Cc1ccccc1 + nitric acid, O[N+](=O)[O-] -> NC(CCCl)Cc1cccc([N+](=O)[O-])c1 + water, O | -29.8 | -27.8 | 20.4 |
| NC(CCCl)Cc1ccccc1 -> C=CC(N)Cc1ccccc1 + hydrogen chloride, Cl | 15.5 | 4.5 | -3.3 |
| NC(CCCl)Cc1ccccc1 + chlorine, ClCl -> NC(CCCl)Cc1ccc(Cl)cc1 + hydrogen chloride, Cl | -29.2 | -28.7 | 21.0 |
| CCOCN(C)C(N)(Br)c1nn[nH]n1 + chlorine, ClCl -> CC(Cl)OCN(C)C(N)(Br)c1nn[nH]n1 + hydrogen chloride, Cl | -32.5 | -31.7 | 23.3 |
| CCOCN(C)C(N)(Br)c1nn[nH]n1 + hydrogen chloride, Cl -> CCOCN(C)C(N)(Cl)c1nn[nH]n1 + hydrogen bromide, Br | 1.4 | 1.3 | -0.9 |
| CCOCN(C)C(N)(Br)c1nn[nH]n1 + chlorine, ClCl -> CCOC(Cl)N(C)C(N)(Br)c1nn[nH]n1 + hydrogen chloride, Cl | -32.2 | -31.5 | 23.1 |
| CSCC=CNC(C)=O + hydrogen bromide, Br -> CSCC(Br)CNC(C)=O | -13.2 | -2.2 | 1.6 |
| CSCC=CNC(C)=O + hydrogen peroxide, OO -> CC(=O)NC=CCS(C)=O + water, O | -52.5 | -49.8 | 36.5 |
| CSCC=CNC(C)=O + water, O -> acetic acid, CC(=O)O + CSCC=CN | 4.0 | 2.7 | -2.0 |
| CSCC=CNC(C)=O + chlorine, ClCl -> CSC(Cl)C=CNC(C)=O + hydrogen chloride, Cl | -27.6 | -27.5 | 20.1 |
| CC(C)(CC=O)C1CCCSC1Cl + hydrogen peroxide, OO -> CC(C)(CC(=O)O)C1CCCSC1Cl + water, O | -86.9 | -85.0 | 62.3 |
| CC(C)(CC=O)C1CCCSC1Cl + chlorine, ClCl -> CC(C)(CC=O)C1(Cl)CCCSC1Cl + hydrogen chloride, Cl | -24.9 | -23.7 | 17.4 |
| CC(C)(CC=O)C1CCCSC1Cl + water, O -> CC(C)(CC=O)C1CCCSC1O + hydrogen chloride, Cl | 5.8 | 5.9 | -4.3 |
| CC(C)(CC=O)C1CCCSC1Cl + hydrogen, [H][H] -> CC(C)(CCO)C1CCCSC1Cl | -15.9 | -7.4 | 5.4 |
| NCCCc1cccc(C2CC2)c1 + chlorine, ClCl -> NCCCc1cc(Cl)cc(C2CC2)c1 + hydrogen chloride, Cl | -29.8 | -29.1 | 21.4 |
| NCCCc1cccc(C2CC2)c1 + chlorine, ClCl -> NCCCc1ccc(Cl)c(C2CC2)c1 + hydrogen chloride, Cl | -30.0 | -29.2 | 21.4 |
| NCCCc1cccc(C2CC2)c1 + hydrogen, [H][H] -> CC(C)c1cccc(CCCN)c1 | -37.2 | -29.0 | 21.3 |
| NCCCc1cccc(C2CC2)c1 + chlorine, ClCl -> NCC(Cl)Cc1cccc(C2CC2)c1 + hydrogen chloride, Cl | -32.5 | -31.5 | 23.1 |
| NCc1nc2ccc(Br)cc2[nH]1 + nitric acid, O[N+](=O)[O-] -> NCc1nc2c([N+](=O)[O-])cc(Br)cc2[nH]1 + water, O | -25.1 | -23.8 | 17.4 |
| NCc1nc2ccc(Br)cc2[nH]1 + nitric acid, O[N+](=O)[O-] -> NCc1nc2cc([N+](=O)[O-])c(Br)cc2[nH]1 + water, O | -23.1 | -21.9 | 16.0 |
| NCc1nc2ccc(Br)cc2[nH]1 + chlorine, ClCl -> NCc1nc2c(Cl)cc(Br)cc2[nH]1 + hydrogen chloride, Cl | -27.9 | -27.4 | 20.1 |
| NCc1nc2ccc(Br)cc2[nH]1 + methane, C -> methylamine, CN + Cc1nc2ccc(Br)cc2[nH]1 | 5.6 | 3.2 | -2.3 |